Calculated positions (Å), displacements from the relaxed shape (Å), forces (kcal/mol/Å, ±0.2) and work on the way back, half of force times distance (kcal/mol), distorted molecules. Atoms in the order of the SMILES, hydrogens last

C=C(C)C/C(CC(=O)O)=N/O

atom x y z dx dy dz Fx Fy Fz work
C1 -1.045 -2.197 0.930 0.000 0.000 0.000 -223.4 -109.5 179.9 0.0
C2 -0.191 -1.779 0.239 -0.116 -0.057 0.095 295.8 144.5 -234.9 32.4
C3 1.377 -1.813 0.499 0.000 0.000 0.000 -37.8 -10.2 13.3 0.0
C4 -0.395 -1.036 -1.161 0.000 0.000 0.000 -17.5 -13.4 29.0 0.0
C5 -0.142 0.442 -1.090 0.000 0.000 0.000 -1.1 -6.6 5.6 0.0
C6 -0.937 1.292 -0.145 0.000 0.000 0.000 0.0 0.8 -0.2 0.0
C7 -0.100 1.852 0.978 0.000 0.000 0.000 -0.4 -0.1 -0.4 0.0
O8 0.935 1.397 1.382 0.000 0.000 0.000 0.7 0.1 0.4 0.0
O9 -0.691 2.930 1.528 0.000 0.000 0.000 -0.1 0.3 0.2 0.0
N10 0.751 0.923 -1.865 0.000 0.000 0.000 1.5 -0.1 -0.5 0.0
O11 0.868 2.312 -1.688 0.000 0.000 0.000 -0.6 -0.2 -0.1 0.0
H12 -2.086 -2.125 0.644 0.000 0.000 0.000 -3.8 -1.9 3.9 0.0
H13 -0.817 -2.678 1.871 0.000 0.000 0.000 -4.4 -1.9 2.9 0.0
H14 1.820 -0.819 0.549 0.000 0.000 0.000 -7.6 0.6 -0.7 0.0
H15 1.514 -2.304 1.461 0.000 0.000 0.000 6.7 -0.4 1.5 0.0
H16 1.918 -2.379 -0.262 0.000 0.000 0.000 -7.3 -0.5 -1.0 0.0
H17 0.217 -1.443 -1.966 0.000 0.000 0.000 1.5 -4.2 6.8 0.0
H18 -1.446 -1.200 -1.411 0.000 0.000 0.000 -1.9 2.9 -5.4 0.0
H19 -1.398 2.124 -0.675 0.000 0.000 0.000 -0.1 -0.2 0.2 0.0
H20 -1.728 0.699 0.315 0.000 0.000 0.000 -0.2 0.2 -0.1 0.0
H21 -0.120 3.207 2.256 0.000 0.000 0.000 0.0 0.0 0.0 0.0
H22 1.578 2.536 -2.293 0.000 0.000 0.000 0.0 -0.1 -0.1 0.0

Sum of the work: 32.4 kcal/mol. Energy above the relaxed shape: 29.0 kcal/mol

CS/C=C/B(O)O

atom x y z dx dy dz Fx Fy Fz work
C1 1.403 -1.466 -2.259 0.084 -0.002 0.066 -118.0 5.1 -11.7 5.3
S2 1.697 -1.219 -0.562 0.004 0.016 0.015 12.6 -4.1 35.1 -0.3
C3 0.375 -0.232 -0.067 0.028 0.012 0.033 -56.8 16.8 -49.1 1.5
C4 0.114 0.221 1.171 -0.029 0.007 0.025 64.4 -35.3 -7.1 1.1
B5 -1.056 1.096 1.447 0.034 0.005 -0.028 -42.3 22.1 38.2 1.2
O6 -1.371 1.578 2.726 -0.019 -0.005 -0.001 4.9 -3.3 -17.8 0.0
O7 -1.977 1.407 0.484 -0.003 0.010 0.004 47.6 -30.5 -20.9 0.3
H8 0.308 -1.928 -2.488 -0.064 0.054 -0.037 60.0 10.1 17.0 2.0
H9 1.283 -0.517 -2.730 -0.018 -0.008 0.113 13.1 16.0 -13.3 0.9
H10 2.152 -2.045 -2.663 0.035 0.032 0.074 35.3 -27.4 -21.3 0.6
H11 -0.417 0.034 -0.890 -0.061 0.033 -0.001 38.6 -12.9 30.9 1.4
H12 0.916 -0.113 1.865 0.052 -0.065 -0.050 -20.7 13.8 3.9 1.1
H13 -0.760 1.329 3.418 -0.068 -0.004 0.046 1.5 -1.0 -3.6 0.1
H14 -2.648 1.927 0.839 0.046 -0.014 0.032 -40.2 30.5 19.7 0.8

Sum of the work: 16.2 kcal/mol. Energy above the relaxed shape: 16.5 kcal/mol

CC#Cc1cc(CC#N)n[nH]1

atom x y z dx dy dz Fx Fy Fz work
C1 -3.126 0.798 -2.900 0.000 0.000 0.000 -0.5 0.0 0.5 0.0
C2 -2.185 0.514 -1.823 0.000 0.000 0.000 0.0 0.0 0.0 0.0
C3 -1.396 0.279 -0.940 0.000 0.000 0.000 0.4 -0.1 0.6 0.0
C4 -0.472 0.005 0.099 0.000 0.000 0.000 -4.5 0.3 -1.8 0.0
C5 0.910 0.049 0.142 0.000 0.000 0.000 0.9 -0.4 1.4 0.0
C6 1.234 -0.339 1.453 0.000 0.000 0.000 0.9 0.4 -1.9 0.0
C7 2.583 -0.440 2.100 0.000 0.000 0.000 -0.6 -0.3 0.4 0.0
C8 3.648 -0.657 1.121 0.000 0.000 0.000 0.2 0.0 -0.1 0.0
N9 4.483 -0.811 0.337 0.000 0.000 0.000 -0.3 0.0 0.1 0.0
N10 0.150 -0.609 2.175 0.000 0.000 0.000 -4.4 -0.6 1.7 0.0
N11 -0.869 -0.388 1.336 0.000 0.000 0.000 -103.4 -17.2 37.2 0.0
H12 -3.725 -0.081 -3.128 0.000 0.000 0.000 0.0 0.1 -0.1 0.0
H13 -3.797 1.609 -2.620 0.000 0.000 0.000 0.3 -0.3 -0.2 0.0
H14 -2.591 1.091 -3.799 0.000 0.000 0.000 0.1 0.2 -0.4 0.0
H15 1.576 0.308 -0.661 0.000 0.000 0.000 -0.2 0.0 0.0 0.0
H16 2.811 0.473 2.651 0.000 0.000 0.000 0.2 0.0 0.0 0.0
H17 2.582 -1.261 2.816 0.000 0.000 0.000 0.1 0.1 -0.2 0.0
H18 -2.001 -0.567 1.707 -0.188 -0.030 0.062 110.8 17.6 -37.2 11.8

Sum of the work: 11.8 kcal/mol. Energy above the relaxed shape: 14.6 kcal/mol

ClCn1ccnn1

atom x y z dx dy dz Fx Fy Fz work
Cl1 -0.498 2.588 0.237 0.128 -0.071 0.001 -17.7 48.5 -20.0 2.9
C2 -0.016 1.187 1.124 -0.053 -0.044 0.051 76.9 37.5 -50.8 4.2
N3 -0.028 0.119 0.315 0.069 0.075 0.022 -91.9 -178.0 -14.7 10.0
C4 0.630 -0.456 -0.749 0.044 -0.113 0.060 41.0 143.6 28.1 6.4
C5 0.040 -1.514 -1.169 0.040 0.011 -0.005 -101.8 -107.8 8.8 2.7
N6 -1.135 -1.812 -0.196 -0.133 -0.013 0.083 73.1 34.8 -21.3 6.0
N7 -1.112 -0.907 0.683 -0.049 -0.061 0.086 22.0 30.4 -35.1 3.0
H8 -0.650 1.099 1.899 -0.125 0.014 -0.088 -35.7 -15.7 65.3 0.8
H9 1.029 1.290 1.243 -0.052 -0.147 -0.032 23.6 24.6 40.2 3.1
H10 1.321 0.296 -1.166 -0.064 0.056 0.062 2.2 -29.6 -5.4 1.1
H11 0.132 -2.226 -1.981 -0.095 -0.040 -0.001 8.3 11.7 4.8 0.6

Sum of the work: 40.5 kcal/mol. Energy above the relaxed shape: 43.8 kcal/mol

CC(=O)N[C@@H](Br)CCOC(C)=O

atom x y z dx dy dz Fx Fy Fz work
C1 -1.380 2.673 -0.208 -0.063 0.140 0.263 388.7 -73.4 -288.4 55.3
C2 -0.031 1.698 0.258 0.159 -0.055 0.115 -306.9 149.0 -5.9 28.8
O3 0.931 1.918 -0.203 -0.030 0.081 0.037 304.7 48.3 -121.9 4.9
N4 -0.511 0.782 0.914 0.052 -0.095 -0.217 -126.5 -165.1 235.8 21.0
C5 0.419 -0.077 1.824 0.049 -0.092 0.071 1.8 65.6 -82.8 5.9
Br6 0.722 0.638 3.678 -0.029 0.046 0.071 -3.5 0.1 -23.7 0.8
C7 -0.159 -1.419 1.925 -0.088 0.017 0.137 70.4 -31.2 -65.6 7.9
C8 -0.447 -2.026 0.149 -0.007 -0.090 -0.252 65.3 114.9 128.7 21.6
O9 0.827 -1.761 -0.414 0.183 -0.092 0.085 -101.3 60.8 -32.9 13.5
C10 0.412 -0.771 -1.410 0.049 0.159 0.187 33.5 -103.5 -154.7 21.9
C11 1.708 -0.715 -2.388 0.101 -0.094 -0.023 -84.4 128.4 47.0 10.8
O12 -0.672 -0.728 -2.048 0.073 -0.177 -0.164 54.1 16.1 91.4 6.9
H13 -0.903 3.535 -0.806 0.040 0.034 -0.017 -27.6 -22.8 33.3 1.2
H14 -2.150 2.720 0.154 0.007 0.056 -0.055 -334.5 30.1 176.1 5.2
H15 -1.715 1.847 -1.397 -0.060 -0.135 -0.048 19.6 50.2 74.6 5.8
H16 -1.594 0.963 1.466 -0.075 0.093 0.024 103.2 -14.7 -56.7 5.2
H17 1.422 0.056 1.163 0.107 -0.085 -0.075 -47.0 -18.2 50.6 3.6
H18 0.838 -1.860 2.219 0.099 0.169 0.008 -39.2 -28.3 6.7 4.3
H19 -0.996 -1.530 2.568 -0.059 0.022 0.125 -12.0 -4.9 12.5 -1.1
H20 -1.318 -1.461 0.013 0.017 -0.009 -0.011 -13.7 17.9 -35.4 0.0
H21 -0.598 -2.925 0.443 -0.003 0.089 0.027 -17.3 -145.1 18.8 6.2
H22 2.297 -1.520 -2.396 -0.027 -0.087 -0.105 47.3 -68.9 13.2 -1.7
H23 1.323 -0.465 -3.358 -0.029 -0.047 0.041 -3.3 -0.6 -7.7 0.1
H24 2.111 0.206 -1.959 0.070 -0.071 -0.035 28.7 -4.9 -13.1 -1.4

Sum of the work: 226.8 kcal/mol. Energy above the relaxed shape: 254.0 kcal/mol

N#CCOC(=O)OCN

atom x y z dx dy dz Fx Fy Fz work
N1 1.956 3.215 1.376 0.000 0.000 0.000 1.0 -0.7 0.2 0.0
C2 0.885 2.798 1.260 0.000 0.000 0.000 0.1 2.6 0.8 0.0
C3 -0.486 2.298 1.102 0.000 0.000 0.000 -3.6 3.5 -7.1 0.0
O4 -0.589 1.406 0.001 0.000 0.000 0.000 16.2 -25.5 35.2 0.0
C5 -0.131 0.107 0.411 0.045 -0.045 0.129 -149.8 138.8 -434.4 34.5
O6 0.203 -0.219 1.361 0.000 0.000 0.000 124.7 -121.1 355.6 0.0
O7 -0.276 -0.569 -0.817 0.000 0.000 0.000 13.5 -1.3 51.8 0.0
C8 0.125 -1.975 -0.644 0.000 0.000 0.000 -2.8 9.0 -5.4 0.0
N9 0.004 -2.674 -1.860 0.000 0.000 0.000 1.2 -4.4 -1.3 0.0
H10 -0.797 1.813 2.024 0.000 0.000 0.000 -0.9 2.3 1.6 0.0
H11 -1.146 3.130 0.873 0.000 0.000 0.000 0.1 1.0 2.4 0.0
H12 -0.520 -2.401 0.117 0.000 0.000 0.000 -0.7 -3.1 0.4 0.0
H13 1.154 -1.975 -0.296 0.000 0.000 0.000 1.5 -2.4 -0.5 0.0
H14 -0.945 -2.691 -2.201 0.000 0.000 0.000 -0.1 0.7 0.2 0.0
H15 0.609 -2.306 -2.578 0.000 0.000 0.000 -0.4 0.6 0.6 0.0

Sum of the work: 34.5 kcal/mol. Energy above the relaxed shape: 30.3 kcal/mol